Computed geometry of C[C@@H]1COC(=O)[C@@H]1c1ccc(Cl)cc1, C11H11ClO2 (gas phase, Å, at the energy minimum)

Rotational constants (GHz): 1.615, 0.301, 0.282

25
C[C@@H]1COC(=O)[C@@H]1c1ccc(Cl)cc1 C11H11ClO2
H -0.4930 -2.3700 0.2334
C -1.7830 2.7858 0.7543
H 1.2949 1.7469 -0.1558
H 0.2571 -0.6388 1.8998
C 1.5079 -0.4679 -1.5905
C -0.5033 0.5945 -0.3915
C 1.4414 -2.5844 -0.7190
H 1.1978 -2.1280 2.0369
O 1.9457 0.4825 -2.1688
H 2.1264 -3.1436 -0.0875
C 0.9673 -1.2845 1.3874
H 1.8866 -0.7166 1.2340
C -2.5342 1.6848 0.3664
H -0.4972 -1.0454 -1.7378
O 2.2183 -1.6114 -1.4384
C 0.4072 -1.7807 0.0628
H 0.9787 -3.2581 -1.4414
H 0.1572 3.6816 0.8720
C 0.2270 1.7145 0.0014
C 0.1414 -0.6450 -0.9422
C -0.4078 2.8111 0.5736
H -2.4686 -0.2607 -0.5139
C -1.8860 0.5987 -0.2064
H -3.6047 1.6842 0.5069
Cl -2.5769 4.1506 1.4643